# Reaction energies, computed (isolated molecules, 298.15 K, ±0.03 eV)

reaction,type,reaction enthalpy (eV),ΔG (eV)
C1NC2CCOC2N1 + chlorine (ClCl) ⇌ ClC1CC2NCNC2O1 + hydrogen chloride (Cl),chlorination of a saturated carbon,-1.491,-1.475